# Computed heats of reaction (gas phase, 298.15 K, machine-learned potential, ±0.6 kcal/mol)

{"reaction": "COC(N)C(=O)OCC1CC1 + ClCl (chlorine) -> COC(N)C(=O)OCC1CC1Cl + Cl (hydrogen chloride)", "type": "chlorination of a saturated carbon", "heat_of_reaction_kcal_per_mol": -27.5}
{"reaction": "COC(N)C(=O)OCC1CC1 + [H][H] (hydrogen) -> CCCCOC(=O)C(N)OC", "type": "opening of the three-membered ring with hydrogen", "heat_of_reaction_kcal_per_mol": -35.9}
{"reaction": "COC(N)C(=O)OCC1CC1 + C (methane) -> CC(=O)OCC1CC1 + COCN", "type": "exchange of groups with methane", "heat_of_reaction_kcal_per_mol": 2.0}
{"reaction": "COC(N)C(=O)OCC1CC1 + O (water) -> COC(N)C(=O)O + OCC1CC1 (hydroxymethylcyclopropane)", "type": "hydrolysis of the C(=O)-O bond", "heat_of_reaction_kcal_per_mol": 4.9}
{"reaction": "COC(N)C(=O)OCC1CC1 + ClCl (chlorine) -> COC(N)C(=O)OCC1(Cl)CC1 + Cl (hydrogen chloride)", "type": "chlorination of a saturated carbon", "heat_of_reaction_kcal_per_mol": -29.5}
{"reaction": "COC(N)C(=O)OCC1CC1 + [H][H] (hydrogen) -> COC(N)C(=O)OCC(C)C", "type": "opening of the three-membered ring with hydrogen", "heat_of_reaction_kcal_per_mol": -37.9}
{"reaction": "COC(N)C(=O)OCC1CC1 + C (methane) -> COC(C)N + O=COCC1CC1", "type": "exchange of groups with methane", "heat_of_reaction_kcal_per_mol": 5.4}
{"reaction": "COC(N)C(=O)OCCN + ClCl (chlorine) -> NCCOC(=O)C(N)OCCl + Cl (hydrogen chloride)", "type": "chlorination of a saturated carbon", "heat_of_reaction_kcal_per_mol": -32.1}
{"reaction": "COC(N)C(=O)OCCN + C (methane) -> CC(=O)OCCN + COCN", "type": "exchange of groups with methane", "heat_of_reaction_kcal_per_mol": 1.9}
{"reaction": "COC(N)C(=O)OCCN + C (methane) -> CCN (ethylamine) + COC(=O)C(N)OC", "type": "exchange of groups with methane", "heat_of_reaction_kcal_per_mol": 6.0}
{"reaction": "COC(N)C(=O)OCCN + ClCl (chlorine) -> COC(N)C(=O)OC(Cl)CN + Cl (hydrogen chloride)", "type": "chlorination of a saturated carbon", "heat_of_reaction_kcal_per_mol": -29.1}
{"reaction": "COC(N)C(=O)OCCN + O (water) -> COC(N)C(=O)O + NCCO (ethanolamine)", "type": "hydrolysis of the C(=O)-O bond", "heat_of_reaction_kcal_per_mol": 3.3}
{"reaction": "COC(N)C(=O)OCCc1ccccc1 + O (water) -> COC(N)C(=O)O + OCCc1ccccc1 ((2-hydroxyethyl)benzene)", "type": "hydrolysis of the C(=O)-O bond", "heat_of_reaction_kcal_per_mol": 4.6}
{"reaction": "COC(N)C(=O)OCCc1ccccc1 + C (methane) -> CCc1ccccc1 (ethylbenzene) + COC(=O)C(N)OC", "type": "exchange of groups with methane", "heat_of_reaction_kcal_per_mol": 6.3}
{"reaction": "COC(N)C(=O)OCCc1ccccc1 + O[N+](=O)[O-] (nitric acid) -> COC(N)C(=O)OCCc1ccc([N+](=O)[O-])cc1 + O (water)", "type": "nitration of the aromatic ring with nitric acid", "heat_of_reaction_kcal_per_mol": -30.0}
{"reaction": "COC(N)C(=O)OCCc1ccccc1 + C (methane) -> CC(=O)OCCc1ccccc1 + COCN", "type": "exchange of groups with methane", "heat_of_reaction_kcal_per_mol": 2.2}
{"reaction": "COC(N)C(=O)OCCc1ccccc1 + ClCl (chlorine) -> COC(N)C(=O)OCCc1ccc(Cl)cc1 + Cl (hydrogen chloride)", "type": "chlorination of the aromatic ring", "heat_of_reaction_kcal_per_mol": -29.4}
{"reaction": "COC(N)C(=O)OCCc1ccccc1 + ClCl (chlorine) -> COC(N)C(=O)OCC(Cl)c1ccccc1 + Cl (hydrogen chloride)", "type": "chlorination of a saturated carbon", "heat_of_reaction_kcal_per_mol": -27.6}
{"reaction": "COC(N)C(=O)OCCc1ccccc1 + ClCl (chlorine) -> COC(N)C(=O)OCCc1cccc(Cl)c1 + Cl (hydrogen chloride)", "type": "chlorination of the aromatic ring", "heat_of_reaction_kcal_per_mol": -29.7}
{"reaction": "COC(N)C(=O)OCCc1ccccc1 + O[N+](=O)[O-] (nitric acid) -> COC(N)C(=O)OCCc1cccc([N+](=O)[O-])c1 + O (water)", "type": "nitration of the aromatic ring with nitric acid", "heat_of_reaction_kcal_per_mol": -30.0}
{"reaction": "COC(N)C(=O)OCF + ClCl (chlorine) -> COC(N)C(=O)OC(F)Cl + Cl (hydrogen chloride)", "type": "chlorination of a saturated carbon", "heat_of_reaction_kcal_per_mol": -28.4}
{"reaction": "COC(N)C(=O)OCF + C (methane) -> COC(C)N + O=COCF", "type": "exchange of groups with methane", "heat_of_reaction_kcal_per_mol": 5.3}
{"reaction": "COC(N)C(=O)OCF + C (methane) -> CC(=O)OCF + COCN", "type": "exchange of groups with methane", "heat_of_reaction_kcal_per_mol": 1.1}
{"reaction": "COC(N)C(=O)OCF + O (water) -> COC(N)C(=O)O + OCF", "type": "hydrolysis of the C(=O)-O bond", "heat_of_reaction_kcal_per_mol": -0.1}
{"reaction": "COC(N)C(=O)OCF + ClCl (chlorine) -> NC(OCCl)C(=O)OCF + Cl (hydrogen chloride)", "type": "chlorination of a saturated carbon", "heat_of_reaction_kcal_per_mol": -31.2}
{"reaction": "COC(N)C(=O)OCN + ClCl (chlorine) -> COC(N)(Cl)C(=O)OCN + Cl (hydrogen chloride)", "type": "chlorination of a saturated carbon", "heat_of_reaction_kcal_per_mol": -32.6}
{"reaction": "COC(N)C(=O)OCN + C (methane) -> COC(C)N + NCOC=O", "type": "exchange of groups with methane", "heat_of_reaction_kcal_per_mol": 5.0}
{"reaction": "COC(N)C(=O)OCN + ClCl (chlorine) -> NCOC(=O)C(N)OCCl + Cl (hydrogen chloride)", "type": "chlorination of a saturated carbon", "heat_of_reaction_kcal_per_mol": -32.6}
{"reaction": "COC(N)C(=O)OCN + C (methane) -> CC(=O)OCN + COCN", "type": "exchange of groups with methane", "heat_of_reaction_kcal_per_mol": 1.7}
{"reaction": "COC(N)C(=O)OCN + O (water) -> COC(N)C(=O)O + NCO", "type": "hydrolysis of the C(=O)-O bond", "heat_of_reaction_kcal_per_mol": 4.2}
{"reaction": "COC(N)C(=O)OCNC(C)=O + ClCl (chlorine) -> CC(=O)NCOC(=O)C(N)OCCl + Cl (hydrogen chloride)", "type": "chlorination of a saturated carbon", "heat_of_reaction_kcal_per_mol": -30.7}
{"reaction": "COC(N)C(=O)OCNC(C)=O + O (water) -> CC(=O)O (acetic acid) + COC(N)C(=O)OCN", "type": "hydrolysis of the C(=O)-N bond", "heat_of_reaction_kcal_per_mol": 4.6}
{"reaction": "COC(N)C(=O)OCNC(C)=O + C (methane) -> CC (ethane) + COC(N)C(=O)OCNC=O", "type": "exchange of groups with methane", "heat_of_reaction_kcal_per_mol": 10.4}
{"reaction": "COC(N)C(=O)OCNC(C)=O + C (methane) -> CC(=O)NCOC(C)=O + COCN", "type": "exchange of groups with methane", "heat_of_reaction_kcal_per_mol": 2.0}
{"reaction": "COC(N)C(=O)OCNC(C)=O + O (water) -> CC(=O)NCO + COC(N)C(=O)O", "type": "hydrolysis of the C(=O)-O bond", "heat_of_reaction_kcal_per_mol": 3.4}
{"reaction": "COC(N)C(=O)OCNC(C)=O + ClCl (chlorine) -> COC(N)C(=O)OC(Cl)NC(C)=O + Cl (hydrogen chloride)", "type": "chlorination of a saturated carbon", "heat_of_reaction_kcal_per_mol": -26.0}
{"reaction": "COC(N)C(=O)OCO -> COC(N)C(=O)OC=O + [H][H] (hydrogen)", "type": "loss of hydrogen from the alcohol", "heat_of_reaction_kcal_per_mol": 15.4}
{"reaction": "COC(N)C(=O)OCO + C (methane) -> COC(C)N + O=COCO", "type": "exchange of groups with methane", "heat_of_reaction_kcal_per_mol": 5.4}
{"reaction": "COC(N)C(=O)OCO + ClCl (chlorine) -> NC(OCCl)C(=O)OCO + Cl (hydrogen chloride)", "type": "chlorination of a saturated carbon", "heat_of_reaction_kcal_per_mol": -31.5}
{"reaction": "COC(N)C(=O)OCO + ClCl (chlorine) -> COC(N)C(=O)OC(O)Cl + Cl (hydrogen chloride)", "type": "chlorination of a saturated carbon", "heat_of_reaction_kcal_per_mol": -29.8}
{"reaction": "COC(N)C(=O)OCO + C (methane) -> CC(=O)OCO + COCN", "type": "exchange of groups with methane", "heat_of_reaction_kcal_per_mol": 1.4}
{"reaction": "COC(N)C(=O)OCO + O (water) -> COC(N)C(=O)O + OCO", "type": "hydrolysis of the C(=O)-O bond", "heat_of_reaction_kcal_per_mol": 3.7}
{"reaction": "COC(N)C(=O)OCS + ClCl (chlorine) -> COC(N)C(=O)OC(S)Cl + Cl (hydrogen chloride)", "type": "chlorination of a saturated carbon", "heat_of_reaction_kcal_per_mol": -25.2}
{"reaction": "COC(N)C(=O)OCS + C (methane) -> COC(C)N + O=COCS", "type": "exchange of groups with methane", "heat_of_reaction_kcal_per_mol": 5.4}
{"reaction": "COC(N)C(=O)OCS + ClCl (chlorine) -> COC(N)(Cl)C(=O)OCS + Cl (hydrogen chloride)", "type": "chlorination of a saturated carbon", "heat_of_reaction_kcal_per_mol": -30.4}
{"reaction": "COC(N)C(=O)OCS + O (water) -> COC(N)C(=O)O + OCS", "type": "hydrolysis of the C(=O)-O bond", "heat_of_reaction_kcal_per_mol": 3.5}
{"reaction": "COC(N)C(=O)OCS + C (methane) -> CC(=O)OCS + COCN", "type": "exchange of groups with methane", "heat_of_reaction_kcal_per_mol": 1.5}